## Conformers, computed (isolated molecules, atoms numbered as in the SMILES, hydrogens last, ±0.1 kcal/mol)

### N#C/C(=N/O)c1cc[nH]c1N[C@@H](C#N)C(=O)[C@H]1CCc2nonc21

conformer,shape,relative energy (kcal/mol)
1,C3-N4-O5-H25 -179°; C2-C3-C6-C7 163°; N9-C10-N11-C12 74°; C10-N11-C12-C13 -67°; N11-C12-C15-O16 11°; hydrogen bond N11-H···N1 2.27 Å,0.00
2,C3-N4-O5-H25 179°; C2-C3-C6-C7 -20°; N9-C10-N11-C12 -49°; C10-N11-C12-C13 83°; N11-C12-C15-O16 15°; hydrogen bond N11-H···O5 1.93 Å,0.19
3,C3-N4-O5-H25 -177°; C2-C3-C6-C7 -29°; N9-C10-N11-C12 84°; C10-N11-C12-C13 53°; N11-C12-C15-O16 -21°; hydrogen bond N11-H···O5 1.98 Å,0.25
4,C3-N4-O5-H25 175°; C2-C3-C6-C7 27°; N9-C10-N11-C12 -88°; C10-N11-C12-C13 38°; N11-C12-C15-O16 145°; hydrogen bond N9-H···N23 2.09 Å; hydrogen bond N11-H···O5 1.93 Å,0.83
5,C3-N4-O5-H25 -178°; C2-C3-C6-C7 151°; N9-C10-N11-C12 -88°; C10-N11-C12-C13 76°; N11-C12-C15-O16 11°,1.17

### N#C/C(=N/O)c1cccc(CC2CCCCCC2)c1

conformer,shape,relative energy (kcal/mol)
1,C3-N4-O5-H20 177°; C2-C3-C6-C7 -157°; C9-C10-C11-C12 75°; C10-C11-C12-C13 -169°,0.00
2,C3-N4-O5-H20 177°; C2-C3-C6-C7 24°; C9-C10-C11-C12 106°; C10-C11-C12-C13 -65°,0.26
3,C3-N4-O5-H20 -176°; C2-C3-C6-C7 153°; C9-C10-C11-C12 -71°; C10-C11-C12-C13 -55°,0.28
4,C3-N4-O5-H20 -177°; C2-C3-C6-C7 157°; C9-C10-C11-C12 -75°; C10-C11-C12-C13 -60°,0.34
5,C3-N4-O5-H20 177°; C2-C3-C6-C7 -155°; C9-C10-C11-C12 107°; C10-C11-C12-C13 -56°,0.35